**Proton affinities, computed (isolated molecules, 298.15 K, ±1.9 kJ/mol)**

**Cc1csnn1**

ion formed: atom | proton affinity (kJ/mol)
Cc1csn[nH+]1: N | 881
Cc1cs[nH+]n1: N | 855

**Cc1n[nH]c(C=NO)n1**

Cc1n[nH]c(C=NO)[nH+]1: N | 916

**Cc1n[nH]cc1C#N**

Cc1[nH+][nH]cc1C#N: N | 853
Cc1n[nH]cc1C#[NH+]: N | 820

**Cc1n[nH]nc1Br**

Cc1[nH+][nH]nc1Br: N | 833
Cc1n[nH][nH+]c1Br: N | 830

**Cc1n[nH]nc1C#N**

Cc1[nH+][nH]nc1C#N: N | 793
Cc1n[nH]nc1C#[NH+]: N | 786
Cc1n[nH][nH+]c1C#N: N | 783